## Conformers of CC(=O)O[C@@H]1CCC(=O)[C@@H](c2ccccc2)C1 (calculated, isolated molecules, atoms numbered as in the SMILES, hydrogens last, ±0.4 kJ/mol)

conformer	shape	relative energy (kJ/mol)
1	C1-C2-O4-C5 -179°; C2-O4-C5-C6 -159°; C8-C10-C11-C12 131°	0.00
2	C1-C2-O4-C5 -180°; C2-O4-C5-C6 -81°; C8-C10-C11-C12 57°	3.23
3	C1-C2-O4-C5 -180°; C2-O4-C5-C6 -157°; C8-C10-C11-C12 56°	3.69
4	C1-C2-O4-C5 178°; C2-O4-C5-C6 -81°; C8-C10-C11-C12 -51°	5.52
5	C1-C2-O4-C5 -179°; C2-O4-C5-C6 -81°; C8-C10-C11-C12 41°	15.88